## Enthalpies of isomers, computed (isolated molecules, 298.15 K)

### C9H9NO2 (±0.2 kcal/mol)

isomer	enthalpy above the lowest of these (kcal/mol)
C=C/C=C(/C(N)=O)c1ccco1	0.0
C=C/C=C(\C(N)=O)c1ccco1	0.6

### C16H28N2O2S (±0.3 kcal/mol)

isomer	enthalpy above the lowest of these (kcal/mol)
C[C@H]1OCC[C@]2(C(=O)N[C@@H]3CCNCSCC3)CCC[C@H]12	0.0
C[C@H]1OCC[C@@]2(C(=O)N[C@H]3CCNCSCC3)CCC[C@@H]12	0.1
C[C@H]1OCC[C@@]2(C(=O)N[C@H]3CCNCSCC3)CCC[C@H]12	6.3
C[C@H]1OCC[C@]2(C(=O)N[C@@H]3CCNCSCC3)CCC[C@@H]12	6.6

### C7H13NO (±0.19 kcal/mol)

isomer	enthalpy above the lowest of these (kcal/mol)
C=C(C)CN(C)/C=C\O	0.0
C=C(C)CN(C)/C=C/O	3.7

### C4H10O2S2 (±0.18 kcal/mol)

isomer	enthalpy above the lowest of these (kcal/mol)
CSC[C@H](O)[C@H](O)S	0.0
CSC[C@H](O)[C@@H](O)S	0.5

### C9H15BN4O2 (±0.7 kcal/mol)

isomer	enthalpy above the lowest of these (kcal/mol)
CN[C@H]1CCNc2ncncc2[C@H]1B(O)O	0.0
CN(C)[C@H]1CCc2cnnnc2[C@@H]1B(O)O	42.7

### C11H10O4 (±0.2 kcal/mol)

isomer	enthalpy above the lowest of these (kcal/mol)
C=C/C=C(\CC(=O)O)C(=O)c1ccco1	0.0
C=C/C=C(/CC(=O)O)C(=O)c1ccco1	2.7